# Computed vibrations (gas phase, harmonic)

## CCCC(C)(C)C(N)=O, C7H15NO

Harmonic vibrations (cm^-1): 40, 73, 93, 134, 168, 232, 251, 257, 287, 310, 330, 357, 370, 442, 502, 558, 601, 719, 748, 782, 861, 892, 933, 956, 984, 1023, 1070, 1088, 1096, 1123, 1207, 1233, 1257, 1298, 1324, 1348, 1384, 1396, 1402, 1417, 1425, 1480, 1496, 1499, 1501, 1508, 1514, 1515, 1528, 1624, 1749, 3020, 3028, 3032, 3033, 3035, 3065, 3088, 3100, 3106, 3109, 3113, 3117, 3134, 3617, 3763
Zero-point energy: 567 kJ/mol
Entropy at 298.15 K (vibrations below 60 cm^-1 counted as 60): 432.8 J/(mol K)
Rotational constants (GHz): 2.036, 1.131, 1.017

## C(=Cc1ccco1)=Cc1ccco1, C11H8O2

Harmonic vibrations (cm^-1): 39, 48, 49, 114, 121, 264, 276, 318, 361, 445, 558, 606, 606, 643, 691, 746, 747, 750, 750, 773, 812, 825, 876, 877, 893, 899, 900, 940, 949, 1031, 1031, 1078, 1105, 1106, 1186, 1188, 1225, 1230, 1293, 1293, 1302, 1400, 1427, 1429, 1537, 1551, 1621, 1640, 2005, 3158, 3159, 3258, 3258, 3269, 3269, 3293, 3293
Zero-point energy: 416 kJ/mol
Entropy at 298.15 K (vibrations below 60 cm^-1 counted as 60): 430.7 J/(mol K)
Rotational constants (GHz): 2.369, 0.343, 0.333